Isomers (computed, gas phase, 298.15 K)

C12H14F3NO2 (±0.3 kcal/mol):

isomer                           enthalpy above the lowest of these (kcal/mol)
CO/C(Cc1ccc(OC)cc1)=N/CC(F)(F)F  0.0
CO/C(Cc1ccc(OC)cc1)=N\CC(F)(F)F  3.1

C13H11F3O2 (±0.3 kcal/mol):

isomer                                  enthalpy above the lowest of these (kcal/mol)
C=CO[C@@H](/C=C/C=O)c1ccc(C(F)(F)F)cc1  0.0
C=CO[C@@H](/C=C\C=O)c1ccc(C(F)(F)F)cc1  1.7

C10H17P (±0.2 kcal/mol):

isomer                 enthalpy above the lowest of these (kcal/mol)
C=C(/C=C/P(C)C)C1CCC1  0.0
C=C(/C=C\P(C)C)C1CCC1  4.2

C14H25N (±0.2 kcal/mol):

isomer                                     enthalpy above the lowest of these (kcal/mol)
C1CN[C@@H]2CCCC[C@@H]2[C@@H]2CCC[C@H]2C1   0.0
C1CN[C@@H]2CCCC[C@@H]2[C@H]2CCC[C@H]2C1    0.6
C1CN[C@@H]2CCCC[C@@H]2[C@@H]2CCC[C@@H]2C1  4.4
C1CN[C@@H]2CCCC[C@@H]2[C@H]2CCC[C@@H]2C1   5.6

C10H10O (±0.5 kcal/mol):

isomer                     enthalpy above the lowest of these (kcal/mol)
O=C/C=C/Cc1ccccc1          0.0
C(=C\[C@@H]1CO1)/c1ccccc1  22.6
C#CCCOc1ccccc1             32.7
C#C/C=C/O[C@@H](C#CC)C=C   98.3

C9H8N4 (±0.2 kcal/mol):

isomer                     enthalpy above the lowest of these (kcal/mol)
C(=C/c1ncc[nH]1)/c1cnccn1  0.0
C(=C\c1ncc[nH]1)/c1cnccn1  1.9

C8H11NO3S (±0.2 kcal/mol):

isomer                          enthalpy above the lowest of these (kcal/mol)
C=C[C@@H](S/C=C\C(=O)OC)C(N)=O  0.0
C=C[C@@H](S/C=C/C(=O)OC)C(N)=O  0.7

C2H6FNSi (±0.15 kcal/mol):

isomer                 enthalpy above the lowest of these (kcal/mol)
F[C@@H]1C[N@@]1[SiH3]  0.0
F[C@@H]1C[N@]1[SiH3]   0.2